## Calculated reaction enthalpies from bond strengths (gas phase, 298.15 K, bond dissociation enthalpies in kJ/mol, from a machine-learned potential, ±2 kJ/mol)

CC(=O)OCC(=O)N(C)CBr + hydrogen peroxide (OO) -> CN(CBr)C(=O)CO + peracetic acid (CC(=O)OO): ΔH -19.6 kJ/mol
  broken: C-O in CC(=O)OCC(=O)N(C)CBr 348.6, O-O in hydrogen peroxide (OO) 209.5
  formed: C-O in CN(CBr)C(=O)CO 386.1, O-O in peracetic acid (CC(=O)OO) 191.6